Calculated conformers (gas phase, atoms numbered as in the SMILES, hydrogens last, from a machine-learned potential, ±0.1 kcal/mol)

**COc1ccc(C[C@@H](Br)CC(=O)O)cc1**

| conformer | shape | ΔE (kcal/mol) |
| --- | --- | --- |
| 1 | C1-O2-C3-C4 -179°; C5-C6-C7-C8 -70°; C6-C7-C8-Br9 175°; C7-C8-C10-C11 169°; C8-C10-C11-O12 -31° | 0.00 |
| 2 | C1-O2-C3-C4 -1°; C5-C6-C7-C8 85°; C6-C7-C8-Br9 -75°; C7-C8-C10-C11 66°; C8-C10-C11-O12 8° | 0.04 |
| 3 | C1-O2-C3-C4 179°; C5-C6-C7-C8 83°; C6-C7-C8-Br9 -76°; C7-C8-C10-C11 65°; C8-C10-C11-O12 8° | 0.10 |
| 4 | C1-O2-C3-C4 2°; C5-C6-C7-C8 -103°; C6-C7-C8-Br9 69°; C7-C8-C10-C11 71°; C8-C10-C11-O12 11° | 0.17 |
| 5 | C1-O2-C3-C4 -179°; C5-C6-C7-C8 -101°; C6-C7-C8-Br9 69°; C7-C8-C10-C11 71°; C8-C10-C11-O12 11° | 0.26 |

**C#CC[C@@H]1C=CCC[C@H]1Cc1ccccc1**

| conformer | shape | ΔE (kcal/mol) |
| --- | --- | --- |
| 1 | C2-C3-C4-C5 67°; C8-C9-C10-C11 -64°; C9-C10-C11-C12 -70° | 0.00 |
| 2 | C2-C3-C4-C5 -172°; C8-C9-C10-C11 -172°; C9-C10-C11-C12 -107° | 0.04 |
| 3 | C2-C3-C4-C5 -64°; C8-C9-C10-C11 -66°; C9-C10-C11-C12 -73° | 0.24 |
| 4 | C2-C3-C4-C5 -65°; C8-C9-C10-C11 65°; C9-C10-C11-C12 91° | 0.57 |
| 5 | C2-C3-C4-C5 -59°; C8-C9-C10-C11 -61°; C9-C10-C11-C12 107° | 0.65 |